# Computed heats of reaction (isolated molecules, 298.15 K, machine-learned potential, ±3 kJ/mol)

reaction: type; reaction enthalpy (kJ/mol); Gibbs energy of reaction (kJ/mol); log10 K
CC(=O)OC(=O)CC(F)(F)F + methane, C ⇌ ethane, CC + O=COC(=O)CC(F)(F)F: exchange of groups with methane; 37; 33; -5.7
CC(=O)OC(=O)CC(F)(F)F + chlorine, ClCl ⇌ O=C(CCl)OC(=O)CC(F)(F)F + hydrogen chloride, Cl: chlorination of a saturated carbon; -94; -90; 15.7
CC(=O)OC(=O)CC1CC1 + chlorine, ClCl ⇌ CC(=O)OC(=O)CC1(Cl)CC1 + hydrogen chloride, Cl: chlorination of a saturated carbon; -122; -117; 20.4
CC(=O)OC(=O)CC1CC1 + methane, C ⇌ ethane, CC + O=COC(=O)CC1CC1: exchange of groups with methane; 32; 29; -5.1
CC(=O)OC(=O)CC1CO1 + water, O ⇌ CC(=O)OC(=O)CC(O)CO: opening of the epoxide with water; -105; -59; 10.3
CC(=O)OC(=O)CC1CO1 + methane, C ⇌ ethane, CC + O=COC(=O)CC1CO1: exchange of groups with methane; 37; 31; -5.4
CC(=O)OC(=O)CCCO ⇌ C=CCC(=O)OC(C)=O + water, O: loss of water; 49; 0; -0.1
CC(=O)OC(=O)CCCO + water, O ⇌ acetic acid, CC(=O)O + O=C(O)CCCO: hydrolysis of the C(=O)-O bond; -37; -43; 7.5
CC(=O)OC(=O)CCN + chlorine, ClCl ⇌ NCCC(=O)OC(=O)CCl + hydrogen chloride, Cl: chlorination of a saturated carbon; -98; -94; 16.5
CC(=O)OC(=O)CCN + methane, C ⇌ acetic anhydride, CC(=O)OC(C)=O + ethylamine, CCN: exchange of groups with methane; 17; 5; -0.9
CC(=O)OC(=O)CCc1ccccc1 + water, O ⇌ acetic acid, CC(=O)O + O=C(O)CCc1ccccc1: hydrolysis of the C(=O)-O bond; -42; -50; 8.8
CC(=O)OC(=O)CCc1ccccc1 + chlorine, ClCl ⇌ CC(=O)OC(=O)CCc1cccc(Cl)c1 + hydrogen chloride, Cl: chlorination of the aromatic ring; -124; -122; 21.3
CC(=O)OC(=O)CCl + chlorine, ClCl ⇌ CC(=O)OC(=O)C(Cl)Cl + hydrogen chloride, Cl: chlorination of a saturated carbon; -91; -89; 15.5
CC(=O)OC(=O)CCl + chlorine, ClCl ⇌ O=C(CCl)OC(=O)CCl + hydrogen chloride, Cl: chlorination of a saturated carbon; -92; -89; 15.6
CC(=O)OC(=O)CN + methane, C ⇌ ethane, CC + NCC(=O)OC=O: exchange of groups with methane; 32; 28; -4.9
CC(=O)OC(=O)CN + water, O ⇌ acetic acid, CC(=O)O + glycine, NCC(=O)O: hydrolysis of the C(=O)-O bond; -45; -51; 8.9
CC(=O)OC(=O)CP(C)C + chlorine, ClCl ⇌ CP(C)CC(=O)OC(=O)CCl + hydrogen chloride, Cl: chlorination of a saturated carbon; -96; -92; 16.2
CC(=O)OC(=O)CP(C)C + chlorine, ClCl ⇌ CC(=O)OC(=O)CP(C)CCl + hydrogen chloride, Cl: chlorination of a saturated carbon; -108; -107; 18.7
CC(=O)OC(=O)CS + water, O ⇌ acetic acid, CC(=O)O + O=C(O)CS: hydrolysis of the C(=O)-O bond; -40; -47; 8.2
CC(=O)OC(=O)CS + chlorine, ClCl ⇌ O=C(CS)OC(=O)CCl + hydrogen chloride, Cl: chlorination of a saturated carbon; -93; -90; 15.8
CC(=O)OC(=O)CS(C)=O + water, O ⇌ acetic acid, CC(=O)O + CS(=O)CC(=O)O: hydrolysis of the C(=O)-O bond; -45; -51; 8.8
CC(=O)OC(=O)CS(C)=O + methane, C ⇌ acetic anhydride, CC(=O)OC(C)=O + dimethyl sulfoxide, CS(C)=O: exchange of groups with methane; 10; -5; 0.8
CC(=O)OC(=O)Cc1ccc(C#N)cc1 + chlorine, ClCl ⇌ CC(=O)OC(=O)Cc1ccc(C#N)cc1Cl + hydrogen chloride, Cl: chlorination of the aromatic ring; -120; -117; 20.4
CC(=O)OC(=O)Cc1ccc(C#N)cc1 + nitric acid, O[N+](=O)[O-] ⇌ CC(=O)OC(=O)Cc1ccc(C#N)cc1[N+](=O)[O-] + water, O: nitration of the aromatic ring with nitric acid; -110; -101; 17.7